Computed isomers (isolated molecules, 298.15 K, from a machine-learned potential, ±0.9 kJ/mol)

C12H16N2

isomer: ΔH relative to the lowest isomer listed (kJ/mol)
C=C[C@H](C)N/C=C\c1ccc(N)cc1: 0
C=C[C@H](C)N/C=C/c1ccc(N)cc1: 3

C6H9ClOS

C=C(/C=C/[S@](C)=O)CCl: 0
C=C(/C=C\[S@](C)=O)CCl: 18